**Electron affinities of radicals (calculated, gas phase, 298.15 K, machine-learned potential, ±2 kJ/mol)**

radical                 anion                    electron affinity (kJ/mol)
N#Cc1cc([NH])ccn1       N#Cc1cc([NH-])ccn1       282
N#Cc1cc([S])ccn1        N#Cc1cc([S-])ccn1        329
N#Cc1cc([O])ccn1        N#Cc1cc([O-])ccn1        354
N#Cc1cc(C([NH])=O)ccn1  N#Cc1cc(C([NH-])=O)ccn1  366
N#Cc1cc(C([O])=O)ccn1   N#Cc1cc(C(=O)[O-])ccn1   424